**Calculated tautomers (gas phase, 298.15 K, ±0.6 kcal/mol)**

| tautomer A | tautomer B | ΔH (A to B) (kcal/mol) | ΔG (A to B) (kcal/mol) |
| --- | --- | --- | --- |
| CCc1cccc(C=CCC=O)c1 | CCc1cccc(C=CC=CO)c1 | 2.9 | 3.3 |
| CN(C)CC=Cc1cccc(O)c1 | CN(C)CC=CC1=CC=CC(=O)C1 | 14.8 | 14.4 |
| CN(C)c1cccc(C=CCC(N)=O)c1 | CN(C)c1cccc(C=CCC(=N)O)c1 | 11.4 | 11.8 |
| CN(C)c1cccc(C=CCC(N)=O)c1 | CN(C)c1cccc(C=CC=C(N)O)c1 | 18.2 | 18.4 |
| COC(=O)CC=Cc1cccc(C#N)c1 | COC(O)=CC=Cc1cccc(C#N)c1 | 18.4 | 18.6 |
| COC(=O)CC=Cc1cccc(C(=O)O)c1 | COC(O)=CC=Cc1cccc(C(=O)O)c1 | 21.7 | 21.6 |
| COC(=O)CC=Cc1cccc(C(F)(F)F)c1 | COC(O)=CC=Cc1cccc(C(F)(F)F)c1 | 18.5 | 18.8 |
| COC(=O)CC=Cc1cccc(C2CC2)c1 | COC(O)=CC=Cc1cccc(C2CC2)c1 | 20.4 | 21.1 |
| COC(=O)CC=Cc1cccc(C=O)c1 | COC(O)=CC=Cc1cccc(C=O)c1 | 18.6 | 18.9 |
| COC(=O)CC=Cc1cccc(Cl)c1 | COC(O)=CC=Cc1cccc(Cl)c1 | 18.6 | 18.9 |
| COC(=O)CC=Cc1cccc(N)c1 | COC(O)=CC=Cc1cccc(N)c1 | 19.2 | 19.4 |
| COC(=O)CC=Cc1cccc(S(C)(=O)=O)c1 | COC(O)=CC=Cc1cccc(S(C)(=O)=O)c1 | 18.3 | 18.7 |
| COC(=O)CC=Cc1cccc(S)c1 | COC(=O)CC=CC1=CC(=S)C=CC1 | 18.3 | 19.0 |
| COC(=O)CC=Cc1cccc(S)c1 | COC(=O)C=CC=C1C=CCC(=S)C1 | 24.9 | 25.6 |
| COC(=O)CC=Cc1cccc(S)c1 | COC(O)=CC=CC1=CC=CC(=S)C1 | 39.4 | 40.0 |
| COC(=O)CC=Cc1cccc(S)c1 | COC(=O)C=CCC1=CC(=S)C=CC1 | 21.1 | 21.9 |